Reaction thermochemistry, calculated (isolated molecules, 298.15 K, from a machine-learned potential, ±3 kJ/mol)

reaction,heat of reaction (kJ/mol)
CC(C)c1c[nH]c(CO)n1 + O[N+](=O)[O-] = CC(C)c1nc(CO)[nH]c1[N+](=O)[O-] + O,-124.5
CC(C)c1c[nH]c(CO)n1 = CC(C)c1c[nH]c(C=O)n1 + [H][H],57.6
CC(C)c1c[nH]c(Cl)n1 + ClCl = CC(C)(Cl)c1c[nH]c(Cl)n1 + Cl,-136.9
CC(C)c1c[nH]c(Cl)n1 + ClCl = CC(CCl)c1c[nH]c(Cl)n1 + Cl,-122.4
CC(C)c1c[nH]c(F)n1 + C = CCC + Cc1c[nH]c(F)n1,17.6
CC(C)c1c[nH]c(F)n1 + ClCl = CC(C)c1nc(F)[nH]c1Cl + Cl,-109.0
CC(C)c1c[nH]c(N)n1 + ClCl = CC(C)c1nc(N)[nH]c1Cl + Cl,-111.9
CC(C)c1c[nH]c(N)n1 + O[N+](=O)[O-] = CC(C)c1nc(N)[nH]c1[N+](=O)[O-] + O,-131.8
CC(C)c1c[nH]c(S(C)(=O)=O)n1 + ClCl = CC(C)c1nc(S(C)(=O)=O)[nH]c1Cl + Cl,-107.9
CC(C)c1c[nH]c(S(C)(=O)=O)n1 + O[N+](=O)[O-] = CC(C)c1nc(S(C)(=O)=O)[nH]c1[N+](=O)[O-] + O,-108.2
CC(C)c1c[nH]c(S)n1 + C = CCC + Cc1c[nH]c(S)n1,17.6
CC(C)c1c[nH]c(S)n1 + O[N+](=O)[O-] = CC(C)c1nc(S)[nH]c1[N+](=O)[O-] + O,-123.6